Vibrations of O=Cc1cccc(CC[C@H]2CC[C@@H](F)C2)c1, C14H17FO (computed, isolated molecules, harmonic):

Vibrational wavenumbers, cm⁻¹: 18, 23, 47, 51, 113, 128, 153, 201, 209, 241, 282, 362, 386, 408, 419, 427, 446, 452, 516, 568, 605, 657, 705, 709, 745, 793, 810, 840, 861, 887, 928, 932, 938, 941, 955, 980, 1000, 1004, 1016, 1020, 1022, 1034, 1076, 1100, 1121, 1124, 1165, 1176, 1184, 1202, 1207, 1244, 1267, 1275, 1299, 1313, 1322, 1340, 1346, 1352, 1356, 1367, 1382, 1387, 1408, 1419, 1476, 1482, 1483, 1488, 1498, 1505, 1519, 1636, 1654, 1753, 2931, 3018, 3027, 3042, 3043, 3048, 3055, 3066, 3091, 3098, 3105, 3110, 3121, 3170, 3177, 3184, 3202
Zero-point energy: 737 kJ/mol
Entropy at 298.15 K (vibrations below 60 cm^-1 counted as 60): 508.5 J/(mol K)
Rotational constants (GHz): 0.845, 0.279, 0.240